Enthalpies of homolysis of COC(=O)COC(=O)NCNC(C)=O, calculated (gas phase, 298.15 K, ±0.03 eV)

| bond | radicals formed | enthalpy of homolysis (eV) |
| --- | --- | --- |
| N-H | COC(=O)COC(=O)NC[N]C(C)=O + hydrogen atom ([H]) | 4.804 |
| N-H | COC(=O)COC(=O)[N]CNC(C)=O + hydrogen atom ([H]) | 4.772 |
| C-N | COC(=O)CO[C]=O + CC(=O)NC[NH] | 4.620 |
| C-O | COC(=O)C[O] + CC(=O)NCN[C]=O | 4.457 |
| C-O | methoxy radical (C[O]) + CC(=O)NCNC(=O)OC[C]=O | 4.353 |
| C-H | [CH2]OC(=O)COC(=O)NCNC(C)=O + hydrogen atom ([H]) | 4.349 |
| C-N | COC(=O)COC(=O)NC[NH] + acetyl radical (C[C]=O) | 4.323 |
| C-H | [CH2]C(=O)NCNC(=O)OCC(=O)OC + hydrogen atom ([H]) | 4.263 |
| C-N | COC(=O)COC([NH])=O + [CH2]NC(C)=O | 4.124 |
| C-N | [CH2]NC(=O)OCC(=O)OC + CC([NH])=O | 4.104 |
| C-H | COC(=O)COC(=O)N[CH]NC(C)=O + hydrogen atom ([H]) | 4.090 |
| C-H | COC(=O)[CH]OC(=O)NCNC(C)=O + hydrogen atom ([H]) | 4.050 |
| C-C | CO[C]=O + [CH2]OC(=O)NCNC(C)=O | 3.974 |
| C-C | COC(=O)COC(=O)NCN[C]=O + methyl radical ([CH3]) | 3.901 |
| C-O | methyl radical ([CH3]) + CC(=O)NCNC(=O)OCC([O])=O | 3.885 |
| C-O | [CH2]C(=O)OC + CC(=O)NCNC([O])=O | 3.673 |